**Enthalpies of isomers of C5H11BrNO2P (calculated, gas phase, 298.15 K, from a machine-learned potential, ±1.9 kJ/mol)**

isomer,enthalpy above the lowest of these (kJ/mol)
CP(C)(=O)CC(=O)NCBr,0
CP(C)[C@H](Br)CC[N+](=O)[O-],444
CP(C)CC[C@H](Br)[N+](=O)[O-],464